# Calculated isomers (gas phase, 298.15 K, from a machine-learned potential, ±0.2 kcal/mol)

## C13H23ClN3O3P

isomer,ΔH relative to the lowest isomer listed (kcal/mol)
CO[C@@H](CO)c1nccnc1[P@@]([C@@H](O)CN)[C@@H](Cl)C(C)C,0.0
CO[C@@H](CO)c1nccnc1[P@@]([C@H](Cl)C(C)C)[C@@H](O)CN,2.3
CO[C@@H](CO)c1nccnc1[P@@]([C@H](O)CN)[C@@H](Cl)C(C)C,2.3
CO[C@@H](CO)c1nccnc1[P@]([C@@H](O)CN)[C@@H](Cl)C(C)C,3.0

## C6H7F2NO

isomer,ΔH relative to the lowest isomer listed (kcal/mol)
N#CC/C=C/OCC(F)F,0.0
N#CC/C=C\OCC(F)F,0.2

## C5H3ClN2O4S

isomer,ΔH relative to the lowest isomer listed (kcal/mol)
O=C(O)O/N=C\c1snc(Cl)c1O,0.0
O=C(O)O/N=C/c1snc(Cl)c1O,0.3

## C6H10O3

isomer,ΔH relative to the lowest isomer listed (kcal/mol)
CC(=O)C[C@@H](O)/C=C\O,0.0
CC(=O)C[C@@H](O)/C=C/O,3.8